Computed bonds broken and formed (isolated molecules, 298.15 K, bond dissociation enthalpies in kJ/mol, machine-learned potential, ±3 kJ/mol):

C#CCNC(=O)c1cccc(C(F)(F)F)c1 + C -> CCNC(=O)c1cccc(C(F)(F)F)c1 + C#C: ΔH 16.4 kJ/mol
  broken: C-C in C#CCNC(=O)c1cccc(C(F)(F)F)c1 485.1, C-H in C 438.0
  formed: C-C in CCNC(=O)c1cccc(C(F)(F)F)c1 349.5, C-H in C#C 557.2